## Computed weakest bonds (gas phase, 298.15 K, ±0.5 kcal/mol)

molecule: weakest bond, bond dissociation enthalpy (kcal/mol)
CSC1CCCC1N[N+](=O)[O-]: N-N, 52.1
Cc1ccc(C=CCOO)cc1: O-O, 45.0
O=C1CC(CO)CN1[N+](=O)[O-]: N-N, 46.5
CC(C)CCOO: O-O, 44.1
COOCCC(=O)O: O-O, 39.1
C=C(C)CC(=O)OO: O-O, 45.7
CN1CCN([N+](=O)[O-])CC1: N-N, 48.7